Acidities of CC(=O)NCCOO (calculated, isolated molecules, 298.15 K, machine-learned potential, ±0.5 kcal/mol)

ion formed: atom, deprotonation enthalpy (kcal/mol)
CC(=O)[N-]CCOO: N, 348.6
CC(=O)NCCO[O-]: O, 353.1
[CH2-]C(=O)NCCOO: C, 368.3